**Bond dissociation enthalpy by substituent (computed, gas phase, 298.15 K, ±0.7 kcal/mol)**

| substituent | molecule | product | bond dissociation enthalpy (kcal/mol) |
| --- | --- | --- | --- |
| carbamoyl | NC(=O)c1cccc(-c2ccccc2)c1 | NC(=O)c1[c]c(-c2ccccc2)ccc1 + [H] | 110.8 |
| dimethylamino | CN(C)c1cccc(-c2ccccc2)c1 | CN(C)c1[c]c(-c2ccccc2)ccc1 + [H] | 111.1 |
| tert-butyl | CC(C)(C)c1cccc(-c2ccccc2)c1 | CC(C)(C)c1[c]c(-c2ccccc2)ccc1 + [H] | 111.1 |
| acetyl | CC(=O)c1cccc(-c2ccccc2)c1 | CC(=O)c1[c]c(-c2ccccc2)ccc1 + [H] | 111.7 |
| isopropyl | CC(C)c1cccc(-c2ccccc2)c1 | CC(C)c1[c]c(-c2ccccc2)ccc1 + [H] | 111.8 |
| cyclopropyl | c1ccc(-c2cccc(C3CC3)c2)cc1 | [c]1c(-c2ccccc2)cccc1C1CC1 + [H] | 111.9 |
| methylthio | CSc1cccc(-c2ccccc2)c1 | CSc1[c]c(-c2ccccc2)ccc1 + [H] | 111.9 |
| vinyl | C=Cc1cccc(-c2ccccc2)c1 | C=Cc1[c]c(-c2ccccc2)ccc1 + [H] | 112.0 |
| aminomethyl | NCc1cccc(-c2ccccc2)c1 | NCc1[c]c(-c2ccccc2)ccc1 + [H] | 112.3 |
| phenyl | c1ccc(-c2cccc(-c3ccccc3)c2)cc1 | [c]1c(-c2ccccc2)cccc1-c1ccccc1 + [H] | 112.4 |
| ethyl | CCc1cccc(-c2ccccc2)c1 | CCc1[c]c(-c2ccccc2)ccc1 + [H] | 112.4 |
| hydroxymethyl | OCc1cccc(-c2ccccc2)c1 | OCc1[c]c(-c2ccccc2)ccc1 + [H] | 112.4 |
| methyl | Cc1cccc(-c2ccccc2)c1 | Cc1[c]c(-c2ccccc2)ccc1 + [H] | 112.4 |
| methoxy | COc1cccc(-c2ccccc2)c1 | COc1[c]c(-c2ccccc2)ccc1 + [H] | 112.5 |
| H | c1ccc(-c2ccccc2)cc1 | [c]1ccccc1-c1ccccc1 + [H] | 112.5 |
| acetamido | CC(=O)Nc1cccc(-c2ccccc2)c1 | CC(=O)Nc1[c]c(-c2ccccc2)ccc1 + [H] | 112.6 |
| mercapto | Sc1cccc(-c2ccccc2)c1 | Sc1[c]c(-c2ccccc2)ccc1 + [H] | 112.7 |
| amino | Nc1cccc(-c2ccccc2)c1 | Nc1[c]c(-c2ccccc2)ccc1 + [H] | 113.1 |
| hydroxy | Oc1cccc(-c2ccccc2)c1 | Oc1[c]c(-c2ccccc2)ccc1 + [H] | 113.2 |
| acetoxy | CC(=O)Oc1cccc(-c2ccccc2)c1 | CC(=O)Oc1[c]c(-c2ccccc2)ccc1 + [H] | 113.3 |
| formyl | O=Cc1cccc(-c2ccccc2)c1 | O=Cc1[c]c(-c2ccccc2)ccc1 + [H] | 113.3 |
| methoxycarbonyl | COC(=O)c1cccc(-c2ccccc2)c1 | COC(=O)c1[c]c(-c2ccccc2)ccc1 + [H] | 113.5 |
| carboxy | O=C(O)c1cccc(-c2ccccc2)c1 | O=C(O)c1[c]c(-c2ccccc2)ccc1 + [H] | 113.7 |
| bromo | Brc1cccc(-c2ccccc2)c1 | Brc1[c]c(-c2ccccc2)ccc1 + [H] | 113.8 |
| ethynyl | C#Cc1cccc(-c2ccccc2)c1 | C#Cc1[c]c(-c2ccccc2)ccc1 + [H] | 113.8 |
| trifluoromethyl | FC(F)(F)c1cccc(-c2ccccc2)c1 | FC(F)(F)c1[c]c(-c2ccccc2)ccc1 + [H] | 113.9 |
| methylsulfonyl | CS(=O)(=O)c1cccc(-c2ccccc2)c1 | CS(=O)(=O)c1[c]c(-c2ccccc2)ccc1 + [H] | 114.1 |
| chloro | Clc1cccc(-c2ccccc2)c1 | Clc1[c]c(-c2ccccc2)ccc1 + [H] | 114.3 |
| cyano | N#Cc1cccc(-c2ccccc2)c1 | N#Cc1[c]c(-c2ccccc2)ccc1 + [H] | 114.4 |
| fluoro | Fc1cccc(-c2ccccc2)c1 | Fc1[c]c(-c2ccccc2)ccc1 + [H] | 115.1 |
| nitro | O=[N+]([O-])c1cccc(-c2ccccc2)c1 | O=[N+]([O-])c1[c]c(-c2ccccc2)ccc1 + [H] | 115.3 |